Proton affinities, computed (isolated molecules, 298.15 K, ±0.6 kcal/mol):

C#CC1CC(Cc2ccccc2)CO1

ion formed: atom; proton affinity (kcal/mol)
C#CC1CC(Cc2ccccc2)C[OH+]1: O; 206.0

CC(C)c1cccc(C(=O)NCC2CC2)c1

CC(C)c1cccc(C(=[OH+])NCC2CC2)c1: O; 223.1

COCOC(=O)NCC(C)=O

COCOC(=[OH+])NCC(C)=O: O; 215.0

CC(=O)Oc1cccc(NC[N+](=O)[O-])c1

CC(=O)Oc1cccc([NH2+]C[N+](=O)[O-])c1: N; 202.7
CC(=[OH+])Oc1cccc(NC[N+](=O)[O-])c1: O; 201.8